Distorted molecules: computed positions (Å), displacements from the relaxed shape (Å), forces (eV/Å, ±0.009) and work on the way back, half of force times distance (eV); atoms in the order of the SMILES, hydrogens last

O=C(/C=C/c1ccco1)CB(O)O

atom,x (Å),y (Å),z (Å),dx (Å),dy (Å),dz (Å),Fx (eV/Å),Fy (eV/Å),Fz (eV/Å),work (eV)
O1,2.222,0.379,0.667,-0.015,-0.023,-0.058,4.068,-2.824,2.054,0.058
C2,1.238,0.848,0.241,-0.004,-0.106,-0.030,1.225,8.550,-0.181,0.453
C3,0.201,0.246,-0.307,0.106,0.072,-0.074,-4.081,-8.118,-1.216,0.464
C4,0.211,-1.179,-0.207,0.091,-0.009,-0.023,-9.124,5.698,-4.373,0.390
C5,-1.006,-1.988,-0.655,-0.079,0.047,-0.018,8.097,-5.202,2.907,0.468
C6,-0.991,-3.477,-0.669,0.044,-0.081,-0.024,-4.285,4.934,-1.520,0.276
C7,-2.352,-3.716,-1.251,-0.045,-0.018,-0.038,3.769,1.411,1.953,0.135
C8,-2.872,-2.476,-1.442,0.003,0.026,0.066,-2.806,-4.299,-1.957,0.125
O9,-2.056,-1.557,-1.179,0.000,-0.079,-0.012,-0.682,6.033,-0.129,0.238
C10,1.201,2.450,0.177,0.044,-0.005,-0.038,0.860,-1.254,0.668,-0.009
B11,1.723,3.127,1.553,0.039,-0.047,0.011,-3.445,2.470,-3.941,0.147
O12,1.268,4.409,1.841,0.026,-0.003,-0.066,1.474,-0.976,1.588,0.032
O13,2.588,2.541,2.263,-0.025,-0.054,-0.064,2.644,-0.451,3.459,0.132
H14,-0.709,0.653,-0.630,0.048,-0.049,0.007,-0.670,1.073,-0.477,0.044
H15,0.968,-1.598,0.166,-0.029,0.055,-0.063,5.725,-3.729,2.808,0.274
H16,-0.295,-4.141,-0.287,-0.003,-0.055,0.000,1.146,-0.933,0.515,-0.024
H17,-2.693,-4.672,-1.388,0.047,-0.004,-0.007,-1.335,-1.762,-0.531,0.026
H18,-3.748,-2.215,-1.965,0.068,0.008,-0.020,-0.862,0.386,-0.176,0.026
H19,1.884,2.744,-0.644,0.043,-0.026,-0.062,-0.190,-0.199,0.379,0.013
H20,0.237,2.816,-0.073,0.076,0.035,0.011,-0.996,0.242,-0.384,0.036
H21,0.639,4.826,1.294,0.059,0.060,-0.022,-0.758,0.090,-0.935,0.009
H22,2.839,1.696,1.931,0.001,-0.027,-0.041,0.228,-1.139,-0.513,-0.026

Sum of the work: 3.285 eV. Energy above the relaxed shape: 3.152 eV

CC#CC1=C[C@H](Cc2ccccc2)C1

atom,x (Å),y (Å),z (Å),dx (Å),dy (Å),dz (Å),Fx (eV/Å),Fy (eV/Å),Fz (eV/Å),work (eV)
C1,1.615,-5.240,-2.276,0.000,0.000,0.000,-2.993,-0.863,1.701,0.000
C2,0.967,-4.037,-1.764,0.000,0.000,0.000,-0.051,-0.010,0.039,0.000
C3,0.441,-3.033,-1.343,0.000,0.000,0.000,-0.011,0.013,0.000,0.000
C4,-0.210,-1.887,-0.825,0.000,0.000,0.000,0.015,0.020,0.002,0.000
C5,0.045,-0.564,-0.844,0.000,0.000,0.000,0.007,-0.015,-0.008,0.000
C6,-1.189,-0.204,-0.044,0.000,0.000,0.000,-0.019,0.014,-0.008,0.000
C7,-0.950,0.434,1.320,0.000,0.000,0.000,0.038,-0.010,0.001,0.000
C8,-0.384,1.821,1.189,0.000,0.000,0.000,0.007,0.011,-0.005,0.000
C9,-1.226,2.923,1.038,0.000,0.000,0.000,0.006,-0.010,-0.003,0.000
C10,-0.705,4.199,0.856,0.000,0.000,0.000,-0.021,-0.004,0.008,0.000
C11,0.672,4.391,0.820,0.000,0.000,0.000,0.025,0.014,-0.010,0.000
C12,1.522,3.301,0.969,0.000,0.000,0.000,-0.008,0.008,0.010,0.000
C13,0.996,2.027,1.154,0.000,0.000,0.000,-0.019,0.005,-0.003,0.000
C14,-1.494,-1.737,-0.029,0.000,0.000,0.000,0.013,-0.013,0.027,0.000
H15,0.958,-5.768,-2.965,0.000,0.000,0.000,-0.049,-0.011,0.053,0.000
H16,2.458,-5.007,-2.763,-0.074,-0.020,0.042,3.161,0.878,-1.822,0.164
H17,1.867,-5.917,-1.461,0.000,0.000,0.000,-0.064,-0.013,0.027,0.000
H18,0.840,0.030,-1.271,0.000,0.000,0.000,-0.005,-0.005,0.002,0.000
H19,-1.925,0.379,-0.602,0.000,0.000,0.000,0.006,-0.004,0.001,0.000
H20,-0.259,-0.197,1.884,0.000,0.000,0.000,-0.011,0.010,-0.003,0.000
H21,-1.892,0.466,1.872,0.000,0.000,0.000,-0.019,0.001,0.011,0.000
H22,-2.299,2.779,1.068,0.000,0.000,0.000,0.008,0.002,0.003,0.000
H23,-1.373,5.042,0.747,0.000,0.000,0.000,0.003,0.002,-0.005,0.000
H24,1.079,5.383,0.679,0.000,0.000,0.000,-0.006,-0.014,0.005,0.000
H25,2.593,3.443,0.947,0.000,0.000,0.000,-0.003,-0.004,0.001,0.000
H26,1.660,1.181,1.275,0.000,0.000,0.000,0.004,-0.005,-0.002,0.000
H27,-2.400,-2.038,-0.552,0.000,0.000,0.000,-0.014,-0.003,-0.006,0.000
H28,-1.479,-2.188,0.964,0.000,0.000,0.000,0.000,0.007,-0.014,0.000

Sum of the work: 0.164 eV. Energy above the relaxed shape: 0.150 eV

CP(C)C[C@H](O)c1ccc(C(F)(F)F)cc1

atom,x (Å),y (Å),z (Å),dx (Å),dy (Å),dz (Å),Fx (eV/Å),Fy (eV/Å),Fz (eV/Å),work (eV)
C1,-1.685,-0.531,-3.644,0.015,0.032,-0.022,-0.612,-1.342,1.436,0.042
P2,-0.431,-0.735,-2.295,0.011,-0.020,0.000,0.055,0.700,-0.501,0.007
C3,-1.520,-1.119,-0.911,0.022,0.036,-0.018,-1.817,-1.407,-0.762,0.038
C4,-0.116,1.084,-1.987,0.031,-0.004,0.005,-1.198,0.511,-0.948,0.022
C5,1.134,1.354,-1.168,0.006,0.008,0.011,-0.310,-0.903,-0.065,0.005
O6,2.266,0.840,-1.816,0.006,-0.001,0.039,0.416,-0.036,-0.221,0.003
C7,0.980,0.800,0.226,-0.014,0.000,-0.003,0.156,0.005,0.485,0.002
C8,0.076,1.397,1.137,0.000,0.011,0.033,0.902,-0.634,-0.967,0.019
C9,-0.094,0.874,2.393,0.035,0.010,0.022,-0.321,0.346,-0.387,0.008
C10,0.617,-0.253,2.756,0.027,0.005,-0.021,-0.744,-0.382,1.968,0.032
C11,0.389,-0.820,4.165,0.003,-0.021,0.006,-0.808,1.368,-0.179,0.016
F12,1.067,-0.141,5.107,-0.017,-0.035,0.036,0.112,-0.064,-0.262,0.005
F13,0.752,-2.078,4.252,-0.017,-0.003,-0.012,-0.106,-0.616,0.116,-0.001
F14,-0.931,-0.698,4.553,-0.032,0.038,0.021,1.138,-0.439,-0.613,0.033
C15,1.518,-0.833,1.918,-0.004,0.002,-0.008,0.686,0.040,-1.244,-0.004
C16,1.732,-0.298,0.623,0.009,0.005,-0.032,-2.076,0.820,2.524,0.048
H17,-2.114,-1.542,-3.812,0.010,0.002,0.016,0.223,0.621,-0.090,-0.001
H18,-2.502,0.130,-3.347,0.003,0.011,-0.007,0.137,0.082,-0.064,-0.001
H19,-1.206,-0.199,-4.521,0.023,0.000,0.014,0.451,0.426,-1.097,0.002
H20,-1.961,-2.155,-1.071,0.008,-0.015,0.013,0.436,1.200,0.071,0.007
H21,-0.969,-1.192,-0.020,0.004,0.014,-0.054,0.731,0.063,1.231,0.031
H22,-2.358,-0.414,-0.782,-0.006,0.020,-0.005,0.336,-0.160,-0.096,0.002
H23,-1.031,1.543,-1.509,-0.015,0.001,0.000,0.857,-0.402,-0.412,0.007
H24,-0.025,1.538,-3.022,-0.005,-0.021,-0.052,0.080,-0.324,1.159,0.027
H25,1.300,2.396,-1.105,0.013,-0.028,0.005,0.116,1.213,0.106,0.016
H26,2.026,-0.010,-2.196,0.004,0.016,0.010,-0.011,-0.124,-0.039,0.001
H27,-0.464,2.250,0.800,0.023,-0.005,0.011,-0.415,0.527,0.010,0.006
H28,-0.809,1.324,3.046,0.038,0.006,0.006,-0.219,0.103,0.457,0.002
H29,2.074,-1.687,2.253,-0.010,0.013,0.006,0.171,-0.255,-0.012,0.003
H30,2.444,-0.721,0.027,-0.010,0.025,0.031,1.634,-0.940,-1.602,0.045

Sum of the work: 0.422 eV. Energy above the relaxed shape: 0.420 eV